Calculated reaction thermochemistry (gas phase, 298.15 K, ±2 kJ/mol)

reaction	type	reaction enthalpy (kJ/mol)	ΔG (kJ/mol)
C#CN1CCC(S)C1 + hydrogen, [H][H] -> C=CN1CCC(S)C1	hydrogenation of the C#C bond to C=C	-199	-161